## Electron affinities of radicals (computed, gas phase, 298.15 K, ±0.5 kcal/mol)

radical	anion	electron affinity (kcal/mol)
c1snc2c1[N]CC2	c1snc2c1[N-]CC2	34.9
c1snnc1C[N]C12CCCCC1CNCC2	c1snnc1C[N-]C12CCCCC1CNCC2	40.4
c1snnc1CNC12CCCCC1C[N]CC2	c1snnc1CNC12CCCCC1C[N-]CC2	23.1
[C]#CCC(N)CCO	[C-]#CCC(N)CCO	73.1
C#CCC([NH])CCO	C#CCC([NH-])CCO	42.5
C#CCC(N)CC[O]	C#CCC(N)CC[O-]	52.1
COC(=O)[CH]CCCC[N+](=O)[O-]	COC(=O)[CH-]CCCC[N+](=O)[O-]	48.5
[NH]C(=O)C1CCCCO1	[NH-]C(=O)C1CCCCO1	68.3
[CH2]S(=O)(=O)C=CCCC	[CH2-]S(=O)(=O)C=CCCC	52.3
C=C(C)C(=S)Cc1ccc([NH])cc1	C=C(C)C(=S)Cc1ccc([NH-])cc1	43.9
[CH2]C(=O)NC1CCCCC1Br	[CH2-]C(=O)NC1CCCCC1Br	40.3
CC(=O)[N]C1CCCCC1Br	CC(=O)[N-]C1CCCCC1Br	69.8